**Enthalpies of isomers (calculated, isolated molecules, 298.15 K)**

C4H7NO4S (±0.5 kcal/mol):

isomer: enthalpy above the lowest of these (kcal/mol)
C[S@@](=O)[C@H](NC=O)C(=O)O: 0.0
COS(=O)(=O)OCCC#N: 18.6
C[S@@](=O)[C@H](CC(=O)O)N=O: 60.6
CSCOC(=O)C[N+](=O)[O-]: 66.0
C[S@@](=O)/C=C/[C@H](O)[N+](=O)[O-]: 96.0

C11H14ClN3O3 (±0.3 kcal/mol):

CC(=O)[C@@H]1c2[nH]ncc2[C@@H](N)C[C@@H](C(=O)O)[C@@H]1Cl: 0.0
CC(=O)[C@@H]1c2[nH]ncc2[C@@H](N)C[C@H](C(=O)O)[C@@H]1Cl: 1.9
CC(=O)[C@@H]1c2[nH]ncc2[C@@H](N)C[C@H](C(=O)O)[C@H]1Cl: 3.3
CC(=O)[C@@H]1c2[nH]ncc2[C@@H](N)C[C@@H](C(=O)O)[C@H]1Cl: 4.3

C12H17N (±0.6 kcal/mol):

CC(C)(C)[C@@H]1CCc2cnccc21: 0.0
N[C@@H]1CCCCCc2ccccc21: 2.9
C[C@@H](c1ccccn1)C1CCCC1: 3.4
CN[C@@H]1CCCc2ccccc2C1: 5.7
c1ccc(CC[C@@H]2CCNC2)cc1: 11.1
C=Cc1cnccc1C(C)(C)CC: 19.6
CNC[C@@H](C)/C=C/c1ccccc1: 21.5
Cc1cccc2c1CN2C(C)(C)C: 29.5